**Calculated tautomers (gas phase, 298.15 K, ±0.02 eV)**

tautomer A: tautomer B | ΔH (A to B) (eV) | ΔG (A to B) (eV)
- Cc1cc(S)cc(C(C)(C)C)c1: CC1=CC(=S)C=C(C(C)(C)C)C1 | 0.803 | 0.845
- Cc1cc(S)cc(C(C)(C)C)c1: C=C1C=C(S)C=C(C(C)(C)C)C1 | 1.238 | 1.285
- Cc1cc(S)cc(C(C)(C)C)c1: CC1=CC(=S)CC(C(C)(C)C)=C1 | 0.926 | 0.971
- Cc1cc(S)cc(C(C)(C)C)c1: C=C1CC(=S)C=C(C(C)(C)C)C1 | 1.214 | 1.277
- Cc1cc(S)cc(C(F)(F)F)c1: C=C1C=C(C(F)(F)F)C=C(S)C1 | 1.222 | 1.253
- Cc1cc(S)cc(C(F)(F)F)c1: C=C1C=C(C(F)(F)F)CC(=S)C1 | 1.303 | 1.349
- Cc1cc(S)cc(C(F)(F)F)c1: C=C1C=C(S)C=C(C(F)(F)F)C1 | 1.251 | 1.279
- Cc1cc(S)cc(C(F)(F)F)c1: CC1=CC(=S)C=C(C(F)(F)F)C1 | 0.852 | 0.889
- Cc1cc(S)cc(CO)c1: C=C1C=C(S)CC(CO)=C1 | 1.031 | 1.070
- Cc1cc(S)cc(CO)c1: C=C1C=C(CO)CC(=S)C1 | 1.278 | 1.330
- Cc1cc(S)cc(CO)c1: CC1=CC(=S)CC(CO)=C1 | 0.940 | 0.974
- Cc1cc(S)cc(CO)c1: CC1=CC(CO)=CC(=S)C1 | 0.942 | 0.972
- FC(F)(F)c1cc(S)cc(Cc2ccccc2)c1: FC(F)(F)C1=CC(=Cc2ccccc2)C=C(S)C1 | 0.895 | 0.885
- FC(F)(F)c1cc(S)cc(Cc2ccccc2)c1: FC(F)(F)C1=CC(=S)C=C(Cc2ccccc2)C1 | 0.835 | 0.852
- FC(F)(F)c1cc(S)cc(Cc2ccccc2)c1: FC(F)(F)C1=CC(Cc2ccccc2)=CC(=S)C1 | 0.970 | 0.973
- FC(F)(F)c1cc(S)cc(Cc2ccccc2)c1: FC(F)(F)C1=CC(=Cc2ccccc2)CC(S)=C1 | 1.036 | 1.010
- N#Cc1cc(S)cc(Cc2ccccc2)c1: N#CC1=CC(=Cc2ccccc2)CC(=S)C1 | 1.164 | 1.176
- N#Cc1cc(S)cc(Cc2ccccc2)c1: N#CC1=CC(=S)CC(=Cc2ccccc2)C1 | 1.215 | 1.228
- N#Cc1cc(S)cc(Cc2ccccc2)c1: N#CC1=CC(S)=CC(=Cc2ccccc2)C1 | 1.173 | 1.143
- N#Cc1cc(S)cc(Cc2ccccc2)c1: N#CC1=CC(=Cc2ccccc2)C=C(S)C1 | 0.918 | 0.908
- NC(=O)c1cc(CO)cc(C(F)(F)F)c1: N=C(O)c1cc(CO)cc(C(F)(F)F)c1 | 0.507 | 0.522
- NC(=O)c1cc(Cl)cc([N+](=O)[O-])c1: N=C(O)c1cc(Cl)cc([N+](=O)[O-])c1 | 0.508 | 0.522
- NC(=O)c1cc(F)cc(C=O)c1: N=C(O)c1cc(F)cc(C=O)c1 | 0.512 | 0.529